**Computed geometry and vibrations (isolated molecules, Å, at the energy minimum)**

CC[C@H]1CC[C@](N)(C(C)C)[C@]2(OC)CCC[C@@H]2N1, C15H30N2O:

48
CC[C@H]1CC[C@](N)(C(C)C)[C@]2(OC)CCC[C@@H]2N1
H 0.327 3.599 2.163
C -1.728 1.997 -1.399
H -2.233 -2.271 3.471
H -1.445 3.041 -1.248
C 0.674 -2.097 -0.754
H 0.687 -0.986 -2.583
C -1.333 -2.054 2.895
H -2.044 1.304 2.685
N 0.878 -0.756 1.730
C -0.184 3.135 1.323
H 2.620 -0.751 -4.154
H -0.940 0.264 -2.391
C 0.406 1.077 -0.872
N 1.548 0.178 -1.030
H -2.434 1.858 0.685
C -0.587 -1.605 -0.052
H -2.641 1.985 -1.993
H -0.501 -1.944 3.588
C -0.471 0.891 0.414
C -0.578 1.231 -2.041
C 3.304 -0.840 -3.309
H -1.059 -2.476 0.398
C -0.402 -0.537 1.055
H -1.301 -1.240 -0.795
C 1.331 -1.104 -1.699
H -2.468 -0.863 1.533
C -1.892 1.279 -0.057
C -1.748 0.358 3.127
C -1.539 -0.759 2.102
H -1.117 -2.917 2.269
H 0.418 -2.987 -1.333
H 3.348 -1.703 -1.327
H 2.268 0.684 -1.524
H 0.222 3.557 0.399
H -1.246 3.391 1.380
H 0.859 2.061 -0.736
H 3.578 0.167 -2.995
H 4.215 -1.319 -3.665
H 2.510 -2.672 -2.525
H -2.470 0.370 -0.222
H 1.399 -2.406 0.002
H 1.614 -0.477 1.089
H -0.124 1.744 -2.889
H -2.530 0.051 3.824
H 0.936 -0.101 2.500
H -0.843 0.536 3.707
C 2.671 -1.648 -2.183
O 0.045 1.754 1.440

Harmonic vibrations (cm^-1): 56, 93, 98, 109, 114, 156, 158, 182, 196, 202, 218, 231, 243, 268, 283, 293, 301, 319, 333, 356, 370, 377, 385, 404, 409, 440, 474, 493, 509, 518, 545, 593, 610, 639, 673, 745, 769, 808, 814, 862, 886, 893, 918, 933, 934, 949, 952, 973, 977, 991, 996, 1009, 1027, 1050, 1073, 1080, 1090, 1105, 1108, 1127, 1137, 1145, 1168, 1179, 1182, 1198, 1199, 1216, 1221, 1236, 1243, 1265, 1269, 1292, 1301, 1312, 1317, 1330, 1340, 1342, 1345, 1354, 1379, 1383, 1392, 1401, 1404, 1411, 1420, 1429, 1433, 1475, 1482, 1484, 1487, 1490, 1492, 1497, 1501, 1504, 1509, 1513, 1514, 1515, 1518, 1523, 1532, 1679, 2951, 3000, 3020, 3028, 3032, 3034, 3038, 3043, 3045, 3046, 3048, 3053, 3056, 3073, 3075, 3084, 3096, 3101, 3103, 3104, 3108, 3114, 3117, 3124, 3129, 3136, 3150, 3471, 3553, 3554
Zero-point energy: 279.0 kcal/mol
Entropy at 298.15 K (vibrations below 60 cm^-1 counted as 60): 566.5 J/(mol K)
Rotational constants (GHz): 0.597, 0.350, 0.275

CC[C@H]1CC[C@](N)(C(C)C)[C@@]2(OC)CCC[C@@H]2N1, C15H30N2O:

48
CC[C@H]1CC[C@](N)(C(C)C)[C@@]2(OC)CCC[C@@H]2N1
C -0.102 0.646 -0.677
H -2.275 0.323 -3.263
H 2.290 1.952 0.286
H -2.917 -1.960 3.837
H -3.051 -1.036 -1.050
H 4.062 0.022 -1.285
C -2.371 -0.188 -1.127
H 1.084 0.644 1.769
H -0.570 1.780 -2.465
H 3.159 2.719 -1.882
C -1.649 -2.464 2.160
H -0.823 -0.737 3.104
C -1.368 2.673 -0.129
C -1.199 -0.329 -0.160
H 1.407 2.558 -1.927
H -1.146 3.646 0.302
H -1.230 0.736 1.547
H 1.123 -1.896 2.539
C 3.841 0.661 -0.429
H -3.584 -3.214 2.793
H 4.560 1.480 -0.445
O -0.175 1.922 -0.026
C -0.401 0.738 -2.198
H -3.583 -1.525 2.265
H -1.759 -2.845 1.140
C 0.607 -1.465 1.677
C 2.423 1.230 -0.522
H 4.028 0.086 0.476
C 1.325 0.136 -0.303
C -3.016 -2.284 2.800
H 0.433 0.404 -2.807
C -0.840 -1.173 2.100
H -0.795 -1.327 -0.337
C -1.660 -0.104 -2.473
H -2.192 2.220 0.427
H 1.837 -0.847 -2.033
H 2.332 -1.600 -0.688
C 1.387 -0.237 1.199
H 2.437 -0.401 1.440
N 1.560 -1.081 -1.088
H -1.366 -1.107 -2.787
N -1.515 -0.188 1.250
H -2.947 0.714 -0.923
C 2.336 2.005 -1.835
H -1.070 -3.213 2.707
H -1.686 2.814 -1.164
H 0.619 -2.235 0.904
H 2.441 1.347 -2.701

Harmonic vibrations (cm^-1): 59, 76, 85, 105, 116, 145, 168, 197, 205, 213, 226, 230, 247, 250, 271, 281, 299, 307, 327, 332, 344, 351, 380, 417, 428, 451, 459, 483, 508, 525, 568, 580, 608, 616, 696, 769, 789, 800, 829, 839, 857, 896, 902, 920, 927, 943, 949, 956, 972, 989, 1011, 1020, 1037, 1038, 1057, 1074, 1097, 1102, 1114, 1122, 1130, 1141, 1146, 1165, 1190, 1200, 1208, 1213, 1217, 1222, 1241, 1256, 1259, 1270, 1302, 1310, 1317, 1326, 1330, 1340, 1351, 1361, 1372, 1379, 1383, 1394, 1401, 1406, 1411, 1424, 1431, 1473, 1484, 1486, 1490, 1496, 1498, 1498, 1501, 1505, 1508, 1515, 1517, 1519, 1525, 1528, 1537, 1657, 3012, 3017, 3021, 3028, 3030, 3035, 3036, 3049, 3049, 3054, 3059, 3062, 3067, 3076, 3077, 3084, 3089, 3095, 3099, 3104, 3106, 3115, 3126, 3127, 3128, 3139, 3155, 3494, 3532, 3576
Zero-point energy: 278.8 kcal/mol
Entropy at 298.15 K (vibrations below 60 cm^-1 counted as 60): 570.3 J/(mol K)
Rotational constants (GHz): 0.612, 0.349, 0.282